# Calculated conformers (isolated molecules, atoms numbered as in the SMILES, hydrogens last, ±0.1 kcal/mol)

## C=CC[C@@H]1N[C@@H]1C(C)(C)C

| conformer | shape | energy above the lowest (kcal/mol) |
| --- | --- | --- |
| 1 | C1-C2-C3-C4 113°; C2-C3-C4-N5 153°; N5-C6-C7-C8 -168° | 0.00 |
| 2 | C1-C2-C3-C4 -132°; C2-C3-C4-N5 155°; N5-C6-C7-C8 78° | 0.15 |
| 3 | C1-C2-C3-C4 118°; C2-C3-C4-N5 -94°; N5-C6-C7-C8 -164° | 0.54 |
| 4 | C1-C2-C3-C4 10°; C2-C3-C4-N5 -92°; N5-C6-C7-C8 -40° | 0.87 |
| 5 | C1-C2-C3-C4 -2°; C2-C3-C4-N5 159°; N5-C6-C7-C8 68° | 2.35 |

## C=CC[C@@H]1N[C@H]1C(C)(C)C

| conformer | shape | energy above the lowest (kcal/mol) |
| --- | --- | --- |
| 1 | C1-C2-C3-C4 5°; C2-C3-C4-N5 -75°; N5-C6-C7-C8 -75° | 0.00 |
| 2 | C1-C2-C3-C4 -101°; C2-C3-C4-N5 48°; N5-C6-C7-C8 45° | 0.01 |
| 3 | C1-C2-C3-C4 118°; C2-C3-C4-N5 158°; N5-C6-C7-C8 -76° | 0.02 |
| 4 | C1-C2-C3-C4 -118°; C2-C3-C4-N5 161°; N5-C6-C7-C8 45° | 0.34 |
| 5 | C1-C2-C3-C4 -124°; C2-C3-C4-N5 -79°; N5-C6-C7-C8 -75° | 0.44 |

## COc1ccc(COc2ccccc2)cc1Oc1ccc[nH]1

| conformer | shape | energy above the lowest (kcal/mol) |
| --- | --- | --- |
| 1 | C1-O2-C3-C4 -2°; C5-C6-C7-O8 149°; C6-C7-O8-C9 -63°; C7-O8-C9-C10 169°; C15-C16-O17-C18 83° | 0.00 |
| 2 | C1-O2-C3-C4 5°; C5-C6-C7-O8 27°; C6-C7-O8-C9 73°; C7-O8-C9-C10 178°; C15-C16-O17-C18 -113° | 0.19 |
| 3 | C1-O2-C3-C4 -7°; C5-C6-C7-O8 125°; C6-C7-O8-C9 177°; C7-O8-C9-C10 3°; C15-C16-O17-C18 113° | 0.62 |
| 4 | C1-O2-C3-C4 1°; C5-C6-C7-O8 -69°; C6-C7-O8-C9 178°; C7-O8-C9-C10 -177°; C15-C16-O17-C18 -62° | 1.52 |

## CC[C@@H](N)C(=O)NCC#N

| conformer | shape | energy above the lowest (kcal/mol) |
| --- | --- | --- |
| 1 | C1-C2-C3-N4 -62°; C2-C3-N4-H17 -80°; C2-C3-C5-O6 40°; C3-C5-N7-C8 179°; C5-N7-C8-C9 -108° | 0.00 |
| 2 | C1-C2-C3-N4 63°; C2-C3-N4-H17 -82°; C2-C3-C5-O6 41°; C3-C5-N7-C8 179°; C5-N7-C8-C9 -112°; hydrogen bond N7-H···N4 2.11 Å | 0.06 |
| 3 | C1-C2-C3-N4 65°; C2-C3-N4-H17 36°; C2-C3-C5-O6 42°; C3-C5-N7-C8 -173°; C5-N7-C8-C9 101° | 0.20 |
| 4 | C1-C2-C3-N4 177°; C2-C3-N4-H17 -43°; C2-C3-C5-O6 85°; C3-C5-N7-C8 -177°; C5-N7-C8-C9 99° | 0.23 |
| 5 | C1-C2-C3-N4 176°; C2-C3-N4-H17 -44°; C2-C3-C5-O6 83°; C3-C5-N7-C8 171°; C5-N7-C8-C9 -94° | 0.33 |

## NC(=O)CCC=O

| conformer | shape | energy above the lowest (kcal/mol) |
| --- | --- | --- |
| 1 | H8-N1-C2-O3 162°; N1-C2-C4-C5 93°; C2-C4-C5-C6 -78°; C4-C5-C6-O7 -2°; hydrogen bond N1-H···O7 2.21 Å | 0.00 |
| 2 | H8-N1-C2-O3 160°; N1-C2-C4-C5 144°; C2-C4-C5-C6 -68°; C4-C5-C6-O7 -3° | 0.12 |
| 3 | H8-N1-C2-O3 1°; N1-C2-C4-C5 -180°; C2-C4-C5-C6 -180°; C4-C5-C6-O7 1° | 1.08 |

## CC#C[C@@H]1CCC=C[C@H]1S(C)(=O)=O

| conformer | shape | energy above the lowest (kcal/mol) |
| --- | --- | --- |
| 1 | C8-C9-S10-C11 -166° | 0.00 |
| 2 | C8-C9-S10-C11 -57° | 0.34 |
| 3 | C8-C9-S10-C11 -162° | 0.39 |
| 4 | C8-C9-S10-C11 61° | 1.70 |
| 5 | C8-C9-S10-C11 -59° | 3.01 |